Geometry (computed, isolated molecules, Å, at the energy minimum)

26
C8H15NO2
H -1.9684 1.2690 -1.7318
C 0.2421 -0.3390 0.1446
H 1.7656 -2.1839 3.8022
H -1.0095 2.2264 -3.6476
H 0.1672 -1.4400 3.9835
H 1.2028 -0.6413 -0.2774
H 1.6399 -0.5298 4.3842
H 1.0636 1.3423 -1.9009
C -0.9128 -0.5587 -2.0746
N 0.2395 -0.7860 1.5248
O -0.9996 1.2714 -3.5591
C 0.1223 1.6182 -1.4187
H -0.7948 1.4952 0.5318
H -0.6284 -1.0674 1.9430
C 0.1318 1.1799 0.0413
H 0.0279 2.7046 -1.4883
H 0.9618 1.6351 0.5802
C 1.3598 -0.7526 2.2916
C -0.8846 -1.0176 -0.6211
H -1.8385 -0.7727 -0.1400
O 2.4317 -0.3630 1.8602
C -1.0149 0.9503 -2.1749
H -1.7466 -1.0147 -2.6076
H 0.0045 -0.8681 -2.5813
C 1.2031 -1.2573 3.7053
H -0.7653 -2.1004 -0.5694
SMILES: CC(=O)N[C@@H]1CC[C@@H](O)CC1

27
C9H14O4
H 1.7794 0.0638 2.1477
H -2.3754 0.2662 1.0783
C 0.1251 -0.1842 -2.8243
H 1.3657 2.0710 0.7654
H 1.1720 -0.9745 0.8612
C -1.3629 0.1360 0.6970
C -1.0443 1.2135 -0.3333
H 2.3899 0.9443 -0.1162
C 1.3880 1.0878 0.2886
H -0.4253 1.1309 2.3669
O -0.3642 0.7584 -3.3922
H -1.1561 2.2041 0.1165
C 1.0724 0.0111 1.3208
H -0.1911 -1.4434 4.5848
C -0.3619 0.1711 1.8446
O 0.5556 -0.1513 -1.5496
H -1.3283 -0.8502 0.2326
C -0.6528 -0.9024 2.8586
O 0.0308 -0.7016 4.0080
C 0.3396 -1.5433 -3.4213
C 0.3824 1.1020 -0.8474
H 0.0141 -1.5399 -4.4550
O -1.3782 -1.8494 2.7012
H -1.7348 1.1654 -1.1739
H -0.2247 -2.2810 -2.8540
H 1.3915 -1.8126 -3.3570
H 0.5933 1.9081 -1.5479
SMILES: CC(=O)O[C@@H]1CC[C@H](C(=O)O)CC1